# Calculated conformers (isolated molecules, atoms numbered as in the SMILES, hydrogens last, ±0.004 eV)

## CC(=O)[C@@H]1CC[C@@H](OC(F)(F)F)CC1

conformer: shape | energy above the lowest (eV)
1: C1-C2-C4-C5 -85°; C6-C7-O8-C9 -107°; C7-O8-C9-F10 -63°; C2 on C4 equatorial; O8 on C7 equatorial | 0.000
2: C1-C2-C4-C5 -157°; C6-C7-O8-C9 -106°; C7-O8-C9-F10 58°; C2 on C4 axial; O8 on C7 axial | 0.028
3: C1-C2-C4-C5 -86°; C6-C7-O8-C9 -168°; C7-O8-C9-F10 -76°; C2 on C4 equatorial; O8 on C7 equatorial | 0.035
4: C1-C2-C4-C5 40°; C6-C7-O8-C9 -131°; C7-O8-C9-F10 63°; C2 on C4 equatorial; O8 on C7 equatorial | 0.046
5: C1-C2-C4-C5 -78°; C6-C7-O8-C9 -69°; C7-O8-C9-F10 -44°; C2 on C4 axial; O8 on C7 axial | 0.050

## CC(=O)[C@@H]1CC[C@H](Oc2ccccc2)CC1

1: C1-C2-C4-C5 -58°; C6-C7-O8-C9 166°; C7-O8-C9-C10 -11°; C2 on C4 equatorial; O8 on C7 axial | 0.000
2: C1-C2-C4-C5 -57°; C6-C7-O8-C9 74°; C7-O8-C9-C10 -173°; C2 on C4 equatorial; O8 on C7 axial | 0.000
3: C1-C2-C4-C5 -79°; C6-C7-O8-C9 165°; C7-O8-C9-C10 -7°; C2 on C4 equatorial; O8 on C7 axial | 0.001
4: C1-C2-C4-C5 -66°; C6-C7-O8-C9 168°; C7-O8-C9-C10 169°; C2 on C4 equatorial; O8 on C7 axial | 0.004

## CC(=O)[C@@H]1CC[C@@H](P(C)C)CC1

1: C1-C2-C4-C5 -83°; C6-C7-P8-C9 -168°; C2 on C4 equatorial; P8 on C7 equatorial | 0.000
2: C1-C2-C4-C5 79°; C6-C7-P8-C9 -169°; C2 on C4 equatorial; P8 on C7 equatorial | 0.039
3: C1-C2-C4-C5 -85°; C6-C7-P8-C9 -53°; C2 on C4 equatorial; P8 on C7 equatorial | 0.049
4: C1-C2-C4-C5 -166°; C6-C7-P8-C9 -56°; C2 on C4 equatorial; P8 on C7 equatorial | 0.053
5: C1-C2-C4-C5 79°; C6-C7-P8-C9 47°; C2 on C4 equatorial; P8 on C7 equatorial | 0.079